Calculated positions (nm) and forces (kJ/mol/nm, ±9), distorted molecules. Atoms in the order of the SMILES, hydrogens last

## CC(C)CC(=O)OCF

Energy above the relaxed shape: 27.5 kJ/mol

atom x y z Fx Fy Fz
C1 -0.0849 0.1874 0.0028 -955 -63 -777
C2 0.0545 0.1276 0.0049 -825 -911 -1269
C3 0.1417 0.2052 0.0963 1673 -24 1347
C4 0.0457 -0.0196 0.0461 1255 529 673
C5 -0.0171 -0.1085 -0.0518 -690 -1490 -1483
O6 -0.0366 -0.0887 -0.1699 193 254 1008
O7 -0.0482 -0.2311 0.0052 -411 185 -962
C8 -0.1020 -0.3283 -0.0888 1079 -132 2868
F9 0.0039 -0.3922 -0.1448 -307 96 -411
H10 -0.1312 0.1822 0.1014 64 129 86
H11 -0.1546 0.1350 -0.0678 730 319 521
H12 -0.0810 0.2919 -0.0299 -49 -137 181
H13 0.0919 0.1293 -0.1001 -11 56 708
H14 0.1463 0.3105 0.0664 72 -228 138
H15 0.1056 0.1998 0.2020 51 141 -739
H16 0.2471 0.1633 0.1012 -1059 534 -239
H17 0.1471 -0.0600 0.0633 -184 78 -266
H18 0.0003 -0.0330 0.1435 -405 101 150
H19 -0.1527 -0.3986 -0.0202 87 274 -666
H20 -0.1651 -0.2804 -0.1588 -308 288 -868

## C=CCS/C=C\CC

Energy above the relaxed shape: 902.8 kJ/mol

atom x y z Fx Fy Fz
C1 -0.3445 -0.1032 -0.0672 4072 10881 -4474
C2 -0.3034 0.0203 -0.1247 3870 -1020 288
C3 -0.1616 0.0227 -0.2052 1153 -1967 3346
S4 -0.0349 0.1096 -0.0855 116 209 -580
C5 0.0052 -0.0115 0.0408 -15713 1748 -11555
C6 0.0931 -0.0217 0.1127 13725 -2231 13195
C7 0.2166 0.0701 0.1096 571 -3224 1274
C8 0.3416 -0.0253 0.1138 3486 13441 14845
H9 -0.4204 -0.0722 -0.0360 -11607 1786 6114
H10 -0.2876 -0.1678 -0.0860 6647 -9959 -2247
H11 -0.3192 0.1290 -0.0837 -736 -2189 -1005
H12 -0.0936 -0.0913 -0.2106 -2639 3278 -684
H13 -0.1605 0.0984 -0.2843 167 -894 -326
H14 -0.0869 -0.0614 0.0633 -460 -752 -305
H15 0.0712 -0.1065 0.2014 1360 2325 -2011
H16 0.2128 0.1446 0.1861 57 276 581
H17 0.2169 0.1167 0.0164 -64 924 -1502
H18 0.3563 -0.0762 0.2099 -495 -98 -413
H19 0.3347 -0.0741 0.0469 -1208 -11328 -14530
H20 0.4448 0.0375 0.1049 -2298 -1204 -8